Calculated deprotonation enthalpies (gas phase, 298.15 K, from a machine-learned potential, ±0.5 kcal/mol)

CC(=O)C1CC(C(C)C)OC1=O:

ion formed: atom | deprotonation enthalpy (kcal/mol)
- CC(=O)[C-]1CC(C(C)C)OC1=O: C | 339.5
- [CH2-]C(=O)C1CC(C(C)C)OC1=O: C | 357.1

O=[N+]([O-])c1nc(C2CC2)c[nH]1:

- O=[N+]([O-])c1nc(C2CC2)c[n-]1: N | 329.0

CC(C)c1cccc(C(=O)NCC(C)(C)C)c1:

- CC(C)c1cccc(C(=O)[N-]CC(C)(C)C)c1: N | 351.1